Bond lengths and angles of CO[C@@H]1C[C@H](C#CCc2nnon2)[C@H](NCc2ccccc2)C1 (calculated, isolated molecules, atoms numbered as in the SMILES, hydrogens last):

bond: length (Å)
C1-O2: 1.410
O2-C3: 1.418
C3-C4: 1.533
C4-C5: 1.536
C5-C6: 1.460
C6#C7: 1.206
C7-C8: 1.463
C8-C9: 1.491
C9:N10: 1.383
N10:N11: 1.251
N11:O12: 1.396
O12:N13: 1.357
C5-C14: 1.554
C14-N15: 1.446
N15-C16: 1.459
C16-C17: 1.508
C17:C18: 1.396
C18:C19: 1.389
C19:C20: 1.393
C20:C21: 1.389
C21:C22: 1.393
C14-C23: 1.529
C23-C3: 1.542
N13:C9: 1.296
C22:C17: 1.392
C1-H24: 1.086
C1-H25: 1.094
C1-H26: 1.095
C3-H27: 1.095
C4-H28: 1.087
C4-H29: 1.091
C5-H30: 1.090
C8-H31: 1.090
C8-H32: 1.089
C14-H33: 1.094
N15-H34: 1.013
C16-H35: 1.098
C16-H36: 1.092
C18-H37: 1.082
C19-H38: 1.081
C20-H39: 1.081
C21-H40: 1.081
C22-H41: 1.083
C23-H42: 1.093
C23-H43: 1.088

angle: value (degrees)
C1-O2-C3: 112.2
O2-C3-C4: 108.1
O2-C3-C23: 112.6
C4-C3-C23: 105.5
C3-C4-C5: 105.5
C4-C5-C6: 111.2
C4-C5-C14: 101.0
C6-C5-C14: 110.6
C5-C6-C7: 174.8
C6-C7-C8: 171.0
C7-C8-C9: 108.8
C8-C9-N10: 123.4
C8-C9-N13: 125.1
N10-C9-N13: 111.5